Geometry (calculated, isolated molecules, Å, at the energy minimum)

26
C8H18
H -0.200 -1.599 -3.047
H 2.038 -0.806 -1.131
H -0.336 2.171 2.653
H -2.704 0.259 2.454
H 1.370 1.526 -1.617
H -0.969 -0.494 -0.889
C 0.774 -1.747 -2.575
H -0.468 -0.852 2.264
H -0.798 1.002 3.889
H 0.765 -2.721 -2.087
C 1.080 0.718 -2.285
C -2.090 0.349 1.558
H 0.092 0.951 -2.688
H -2.440 -0.390 0.838
H 1.322 0.276 0.972
H 0.133 1.367 0.285
C -0.614 0.168 1.892
H 0.850 1.012 3.255
C 1.052 -0.631 -1.575
H 0.001 -1.666 -0.018
C -0.199 1.141 2.989
C 0.274 0.349 0.662
H 1.527 -1.768 -3.363
H 1.784 0.704 -3.118
C 0.019 -0.660 -0.450
H -2.261 1.341 1.133
SMILES: CC(C)CCC(C)C